Reaction thermochemistry (computed, isolated molecules, 298.15 K, ±3 kJ/mol):

reaction: type | reaction enthalpy (kJ/mol) | ΔG (kJ/mol)
- Sc1ccc2ccccc2n1 + chlorine (ClCl) = Sc1ccc2c(Cl)cccc2n1 + hydrogen chloride (Cl): chlorination of the aromatic ring | -122 | -120
- Sc1ccc2ccccc2n1 + chlorine (ClCl) = Sc1ccc2cccc(Cl)c2n1 + hydrogen chloride (Cl): chlorination of the aromatic ring | -115 | -113
- Sc1ccc2ccccc2n1 + nitric acid (O[N+](=O)[O-]) = O=[N+]([O-])c1ccc2nc(S)ccc2c1 + water (O): nitration of the aromatic ring with nitric acid | -126 | -121
- Sc1ccc2ccccc2n1 + nitric acid (O[N+](=O)[O-]) = O=[N+]([O-])c1ccc2ccc(S)nc2c1 + water (O): nitration of the aromatic ring with nitric acid | -124 | -118